## Conformers, computed (isolated molecules, atoms numbered as in the SMILES, hydrogens last, machine-learned potential, ±0.1 kcal/mol)

### CS/C=C(\C1CC1)[S@@](C)=O

| conformer | shape | energy above the lowest (kcal/mol) |
| --- | --- | --- |
| 1 | C1-S2-C3-C4 177°; C3-C4-C5-C6 -59°; C3-C4-S8-C9 -115° | 0.00 |
| 2 | C1-S2-C3-C4 177°; C3-C4-C5-C6 104°; C3-C4-S8-C9 -112° | 1.43 |
| 3 | C1-S2-C3-C4 -176°; C3-C4-C5-C6 132°; C3-C4-S8-C9 129° | 1.72 |
| 4 | C1-S2-C3-C4 168°; C3-C4-C5-C6 178°; C3-C4-S8-C9 -107° | 1.95 |
| 5 | C1-S2-C3-C4 -174°; C3-C4-C5-C6 29°; C3-C4-S8-C9 109° | 3.03 |

### C=C[C@@H](N/C=C/OC)OC

| conformer | shape | energy above the lowest (kcal/mol) |
| --- | --- | --- |
| 1 | C1-C2-C3-N4 13°; C2-C3-N4-C5 -88°; C3-N4-C5-C6 136°; C5-C6-O7-C8 3°; C2-C3-O9-C10 169° | 0.00 |
| 2 | C1-C2-C3-N4 123°; C2-C3-N4-C5 -162°; C3-N4-C5-C6 -22°; C5-C6-O7-C8 -1°; C2-C3-O9-C10 -72° | 0.66 |
| 3 | C1-C2-C3-N4 -15°; C2-C3-N4-C5 -166°; C3-N4-C5-C6 -19°; C5-C6-O7-C8 141°; C2-C3-O9-C10 -72° | 1.39 |

### C=C[C@@H](N/C=C\OC)OC

| conformer | shape | energy above the lowest (kcal/mol) |
| --- | --- | --- |
| 1 | C1-C2-C3-N4 -129°; C2-C3-N4-C5 68°; C3-N4-C5-C6 144°; C5-C6-O7-C8 -156°; C2-C3-O9-C10 176° | 0.00 |
| 2 | C1-C2-C3-N4 11°; C2-C3-N4-C5 -90°; C3-N4-C5-C6 144°; C5-C6-O7-C8 -168°; C2-C3-O9-C10 169° | 0.71 |
| 3 | C1-C2-C3-N4 114°; C2-C3-N4-C5 58°; C3-N4-C5-C6 -147°; C5-C6-O7-C8 -172°; C2-C3-O9-C10 171° | 1.79 |
| 4 | C1-C2-C3-N4 -11°; C2-C3-N4-C5 -173°; C3-N4-C5-C6 151°; C5-C6-O7-C8 157°; C2-C3-O9-C10 -64° | 2.48 |
| 5 | C1-C2-C3-N4 -144°; C2-C3-N4-C5 47°; C3-N4-C5-C6 156°; C5-C6-O7-C8 156°; C2-C3-O9-C10 -77° | 2.60 |